**Conformers (calculated, gas phase, atoms numbered as in the SMILES, hydrogens last, ±0.4 kJ/mol)**

**N#CC[C@H](O)[C@@H](O)Cc1ccc(Cl)cc1**

conformer,shape,relative energy (kJ/mol)
1,C2-C3-C4-O5 -173°; C3-C4-O5-H19 -80°; C3-C4-C6-O7 68°; C4-C6-O7-H21 172°; C4-C6-C8-C9 -175°; hydrogen bond O5-H···O7 2.16 Å,0.00
2,C2-C3-C4-O5 -56°; C3-C4-O5-H19 56°; C3-C4-C6-O7 60°; C4-C6-O7-H21 56°; C4-C6-C8-C9 61°,2.42
3,C2-C3-C4-O5 -162°; C3-C4-O5-H19 -166°; C3-C4-C6-O7 172°; C4-C6-O7-H21 -180°; C4-C6-C8-C9 -175°; hydrogen bond O5-H···O7 2.12 Å,5.86
4,C2-C3-C4-O5 -62°; C3-C4-O5-H19 66°; C3-C4-C6-O7 -59°; C4-C6-O7-H21 -178°; C4-C6-C8-C9 175°,7.53

**N#CC[C@H](O)[C@@H](O)F**

conformer,shape,relative energy (kJ/mol)
1,C2-C3-C4-O5 -177°; C3-C4-O5-H12 171°; C3-C4-C6-O7 64°; C4-C6-O7-H14 42°; hydrogen bond O7-H···O5 2.25 Å,0.00
2,C2-C3-C4-O5 -67°; C3-C4-O5-H12 164°; C3-C4-C6-O7 66°; C4-C6-O7-H14 42°; hydrogen bond O7-H···O5 2.22 Å,2.78
3,C2-C3-C4-O5 64°; C3-C4-O5-H12 -174°; C3-C4-C6-O7 -180°; C4-C6-O7-H14 -165°,3.72
4,C2-C3-C4-O5 52°; C3-C4-O5-H12 174°; C3-C4-C6-O7 64°; C4-C6-O7-H14 36°,7.45

**N#CCC[C@H](O)[C@@H](O)C(F)(F)F**

conformer,shape,relative energy (kJ/mol)
1,C2-C3-C4-C5 -60°; C3-C4-C5-O6 -58°; C4-C5-O6-H18 163°; C4-C5-C7-O8 73°; C5-C7-O8-H20 36°; hydrogen bond O8-H···O6 2.13 Å,0.00
2,C2-C3-C4-C5 -179°; C3-C4-C5-O6 -59°; C4-C5-O6-H18 167°; C4-C5-C7-O8 73°; C5-C7-O8-H20 35°; hydrogen bond O8-H···O6 2.14 Å,4.28
3,C2-C3-C4-C5 -178°; C3-C4-C5-O6 -56°; C4-C5-O6-H18 -175°; C4-C5-C7-O8 178°; C5-C7-O8-H20 -172°,6.95
4,C2-C3-C4-C5 70°; C3-C4-C5-O6 49°; C4-C5-O6-H18 -176°; C4-C5-C7-O8 177°; C5-C7-O8-H20 -170°; hydrogen bond O6-H···O8 2.16 Å,8.37
5,C2-C3-C4-C5 -66°; C3-C4-C5-O6 -59°; C4-C5-O6-H18 -81°; C4-C5-C7-O8 70°; C5-C7-O8-H20 179°; hydrogen bond O6-H···O8 2.23 Å,9.50

**N#CCC[C@H](O)[C@H](O)CO**

conformer,shape,relative energy (kJ/mol)
1,C2-C3-C4-C5 178°; C3-C4-C5-O6 -61°; C4-C5-O6-H16 -70°; C4-C5-C7-O8 177°; C5-C7-O8-H18 -37°; hydrogen bond O6-H···O10 1.96 Å; hydrogen bond O8-H···O6 2.18 Å,0.00
2,C2-C3-C4-C5 -76°; C3-C4-C5-O6 -174°; C4-C5-O6-H16 -172°; C4-C5-C7-O8 178°; C5-C7-O8-H18 -164°; hydrogen bond O6-H···O8 2.20 Å; hydrogen bond O8-H···O10 2.22 Å,0.38
3,C2-C3-C4-C5 -68°; C3-C4-C5-O6 -60°; C4-C5-O6-H16 -82°; C4-C5-C7-O8 67°; C5-C7-O8-H18 -92°; hydrogen bond O6-H···O8 2.23 Å; hydrogen bond O8-H···O10 2.11 Å,3.82
4,C2-C3-C4-C5 -80°; C3-C4-C5-O6 -171°; C4-C5-O6-H16 -171°; C4-C5-C7-O8 176°; C5-C7-O8-H18 -164°; hydrogen bond O6-H···O8 2.16 Å; hydrogen bond O8-H···O10 2.10 Å,4.72
5,C2-C3-C4-C5 175°; C3-C4-C5-O6 -179°; C4-C5-O6-H16 170°; C4-C5-C7-O8 179°; C5-C7-O8-H18 -104°; hydrogen bond O8-H···O10 2.16 Å; hydrogen bond O10-H···O6 2.11 Å,6.68

**N#CCC[C@H](O)[C@H](O)F**

conformer,shape,relative energy (kJ/mol)
1,C2-C3-C4-C5 -66°; C3-C4-C5-O6 -62°; C4-C5-O6-H15 -62°; C4-C5-C7-O8 178°; C5-C7-O8-H17 -37°; hydrogen bond O8-H···O6 2.23 Å,0.00
2,C2-C3-C4-C5 -62°; C3-C4-C5-O6 -59°; C4-C5-O6-H15 179°; C4-C5-C7-O8 -66°; C5-C7-O8-H17 173°,2.74
3,C2-C3-C4-C5 -179°; C3-C4-C5-O6 -59°; C4-C5-O6-H15 -178°; C4-C5-C7-O8 -67°; C5-C7-O8-H17 171°,3.76
4,C2-C3-C4-C5 -63°; C3-C4-C5-O6 -60°; C4-C5-O6-H15 -170°; C4-C5-C7-O8 172°; C5-C7-O8-H17 177°,4.81
5,C2-C3-C4-C5 -56°; C3-C4-C5-O6 70°; C4-C5-O6-H15 -55°; C4-C5-C7-O8 -179°; C5-C7-O8-H17 -39°; hydrogen bond O8-H···O6 2.18 Å,6.10

**N#CCC[C@H](O)[C@@H](O)F**

conformer,shape,relative energy (kJ/mol)
1,C2-C3-C4-C5 -62°; C3-C4-C5-O6 -62°; C4-C5-O6-H15 168°; C4-C5-C7-O8 66°; C5-C7-O8-H17 41°; hydrogen bond O8-H···O6 2.23 Å,0.00
2,C2-C3-C4-C5 -179°; C3-C4-C5-O6 -62°; C4-C5-O6-H15 172°; C4-C5-C7-O8 66°; C5-C7-O8-H17 40°; hydrogen bond O8-H···O6 2.24 Å,3.77
3,C2-C3-C4-C5 54°; C3-C4-C5-O6 174°; C4-C5-O6-H15 171°; C4-C5-C7-O8 61°; C5-C7-O8-H17 42°; hydrogen bond O8-H···O6 2.27 Å,6.63
4,C2-C3-C4-C5 -174°; C3-C4-C5-O6 53°; C4-C5-O6-H15 164°; C4-C5-C7-O8 72°; C5-C7-O8-H17 40°; hydrogen bond O8-H···O6 2.20 Å,8.45
5,C2-C3-C4-C5 173°; C3-C4-C5-O6 179°; C4-C5-O6-H15 172°; C4-C5-C7-O8 62°; C5-C7-O8-H17 40°; hydrogen bond O8-H···O6 2.26 Å,10.62